## Computed conformers (isolated molecules, atoms numbered as in the SMILES, hydrogens last, ±0.4 kJ/mol)

### C=C[C@H](Br)N=C=O

| conformer | shape | ΔE (kJ/mol) |
| --- | --- | --- |
| 1 | C1-C2-C3-Br4 119°; C2-C3-N5-C6 159° | 0.00 |
| 2 | C1-C2-C3-Br4 -114°; C2-C3-N5-C6 63° | 1.95 |
| 3 | C1-C2-C3-Br4 -110°; C2-C3-N5-C6 164° | 2.96 |
| 4 | C1-C2-C3-Br4 -2°; C2-C3-N5-C6 58° | 7.10 |

### O=C(Cc1ccc(Cl)cc1)O/N=C\Br

| conformer | shape | ΔE (kJ/mol) |
| --- | --- | --- |
| 1 | O1-C2-C3-C4 -104°; C2-C3-C4-C5 -84°; O1-C2-O11-N12 2°; C2-O11-N12-C13 174° | 0.00 |
| 2 | O1-C2-C3-C4 99°; C2-C3-C4-C5 89°; O1-C2-O11-N12 0°; C2-O11-N12-C13 -172° | 0.06 |
| 3 | O1-C2-C3-C4 -95°; C2-C3-C4-C5 72°; O1-C2-O11-N12 3°; C2-O11-N12-C13 179° | 0.41 |
| 4 | O1-C2-C3-C4 -23°; C2-C3-C4-C5 -111°; O1-C2-O11-N12 -3°; C2-O11-N12-C13 178° | 2.74 |
| 5 | O1-C2-C3-C4 -49°; C2-C3-C4-C5 -112°; O1-C2-O11-N12 0°; C2-O11-N12-C13 -179° | 2.75 |

### CCCS(=O)(=O)c1cc[nH]c1

| conformer | shape | ΔE (kJ/mol) |
| --- | --- | --- |
| 1 | C1-C2-C3-S4 179°; C2-C3-S4-O5 180°; C3-S4-C7-C8 75° | 0.00 |
| 2 | C1-C2-C3-S4 179°; C2-C3-S4-O5 -68°; C3-S4-C7-C8 -80° | 1.46 |
| 3 | C1-C2-C3-S4 77°; C2-C3-S4-O5 178°; C3-S4-C7-C8 77° | 3.37 |
| 4 | C1-C2-C3-S4 74°; C2-C3-S4-O5 -72°; C3-S4-C7-C8 82° | 4.79 |
| 5 | C1-C2-C3-S4 93°; C2-C3-S4-O5 53°; C3-S4-C7-C8 -75° | 5.03 |

### COC(=O)CC(=N)c1ccco1

| conformer | shape | ΔE (kJ/mol) |
| --- | --- | --- |
| 1 | C1-O2-C3-O4 0°; O2-C3-C5-C6 -180°; C3-C5-C6-N7 0°; C5-C6-C8-C9 179°; hydrogen bond N7-H···O4 2.02 Å | 0.00 |
| 2 | C1-O2-C3-O4 0°; O2-C3-C5-C6 -163°; C3-C5-C6-N7 -112°; C5-C6-C8-C9 -177° | 1.86 |
| 3 | C1-O2-C3-O4 -2°; O2-C3-C5-C6 -30°; C3-C5-C6-N7 119°; C5-C6-C8-C9 180° | 1.95 |
| 4 | C1-O2-C3-O4 -1°; O2-C3-C5-C6 -66°; C3-C5-C6-N7 110°; C5-C6-C8-C9 1° | 4.48 |

### CC(C)c1cccc2cc[nH]c12

| conformer | shape | ΔE (kJ/mol) |
| --- | --- | --- |
| 1 | C1-C2-C4-C5 117° | 0.00 |
| 2 | C1-C2-C4-C5 -62° | 0.17 |

### C=C[C@H](OC(=O)CCOC)C(=O)O

| conformer | shape | ΔE (kJ/mol) |
| --- | --- | --- |
| 1 | C1-C2-C3-O4 -130°; C2-C3-O4-C5 174°; C3-O4-C5-O6 -4°; O4-C5-C7-C8 145°; C5-C7-C8-O9 -69° | 0.00 |
| 2 | C1-C2-C3-O4 -129°; C2-C3-O4-C5 176°; C3-O4-C5-O6 -3°; O4-C5-C7-C8 -179°; C5-C7-C8-O9 -179° | 1.59 |
| 3 | C1-C2-C3-O4 -129°; C2-C3-O4-C5 175°; C3-O4-C5-O6 -5°; O4-C5-C7-C8 -99°; C5-C7-C8-O9 -179° | 3.33 |
| 4 | C1-C2-C3-O4 -1°; C2-C3-O4-C5 171°; C3-O4-C5-O6 -2°; O4-C5-C7-C8 178°; C5-C7-C8-O9 180° | 3.47 |
| 5 | C1-C2-C3-O4 -128°; C2-C3-O4-C5 175°; C3-O4-C5-O6 0°; O4-C5-C7-C8 -153°; C5-C7-C8-O9 72° | 3.95 |